Molecules relaxed and distorted, calculated positions (Å). Atoms in the order of the SMILES, hydrogens last

CO[C@@H]1CC[C@H](C(F)(F)F)CC1

Relaxed:
25
positions
C 0.303 -1.347 -2.751
O 0.545 -0.263 -1.885
C -0.633 0.286 -1.315
C -0.223 1.586 -0.645
C 0.702 1.343 0.542
C 0.044 0.397 1.546
C 0.938 0.157 2.735
F 1.262 1.302 3.355
F 0.345 -0.623 3.652
F 2.088 -0.443 2.400
C -0.346 -0.921 0.879
C -1.275 -0.658 -0.300
H -0.457 -1.091 -3.497
H -0.022 -2.241 -2.214
H 1.238 -1.566 -3.257
H -1.349 0.495 -2.120
H -1.127 2.103 -0.312
H 0.270 2.222 -1.379
H 1.633 0.898 0.189
H 0.949 2.289 1.024
H -0.854 0.872 1.953
H -0.826 -1.581 1.599
H 0.559 -1.418 0.524
H -1.559 -1.597 -0.776
H -2.202 -0.195 0.051

1.326 eV higher:
25
positions
C 0.280 -1.345 -2.686
O 0.510 -0.236 -1.889
C -0.621 0.290 -1.203
C -0.219 1.580 -0.593
C 0.632 1.340 0.520
C 0.012 0.431 1.581
C 0.971 0.098 2.695
F 1.353 1.313 3.348
F 0.366 -0.680 3.705
F 2.039 -0.538 2.431
C -0.330 -0.893 0.899
C -1.222 -0.609 -0.303
H -0.428 -1.093 -3.496
H -0.018 -2.242 -2.178
H 1.221 -1.552 -3.200
H -1.353 0.506 -2.095
H -1.122 2.094 -0.350
H 0.201 2.272 -1.370
H 1.649 0.939 0.143
H 0.968 2.267 0.991
H -0.844 0.886 1.972
H -0.781 -1.561 1.564
H 0.581 -1.427 0.573
H -1.558 -1.581 -0.809
H -2.234 -0.200 0.036

FC(F)(F)c1ccc(CC=C=C[SiH3])cc1

0.261 eV higher:
26
positions
F 3.702 -2.975 -1.941
C 2.410 -2.851 -2.241
F 2.304 -2.829 -3.602
F 1.798 -3.954 -1.862
C 1.824 -1.631 -1.612
C 2.569 -0.447 -1.616
C 1.942 0.722 -1.115
C 0.734 0.693 -0.517
C 0.134 1.929 0.116
C -0.263 1.739 1.551
C -1.503 1.853 1.978
C -2.755 1.895 2.397
Si -3.816 0.444 2.370
C 0.017 -0.515 -0.469
C 0.574 -1.661 -0.982
H 3.530 -0.415 -2.111
H 2.551 1.667 -1.099
H 0.852 2.748 0.031
H -0.748 2.247 -0.480
H 0.513 1.468 2.243
H -3.117 2.888 2.719
H -3.043 -0.709 1.814
H -4.309 0.096 3.710
H -5.040 0.689 1.530
H -0.922 -0.563 0.028
H 0.000 -2.608 -0.940

Relaxed:
26
positions
F 3.712 -2.979 -1.951
C 2.411 -2.849 -2.243
F 2.323 -2.803 -3.581
F 1.800 -3.970 -1.851
C 1.820 -1.627 -1.607
C 2.532 -0.434 -1.652
C 1.985 0.713 -1.093
C 0.730 0.685 -0.488
C 0.133 1.935 0.113
C -0.262 1.741 1.555
C -1.491 1.863 1.988
C -2.733 1.938 2.396
Si -3.832 0.440 2.375
C 0.031 -0.521 -0.449
C 0.567 -1.673 -1.009
H 3.509 -0.405 -2.113
H 2.541 1.641 -1.126
H 0.860 2.746 0.037
H -0.746 2.235 -0.458
H 0.518 1.476 2.259
H -3.107 2.897 2.744
H -3.066 -0.692 1.822
H -4.292 0.116 3.739
H -5.022 0.691 1.538
H -0.938 -0.558 0.032
H 0.020 -2.603 -0.972

C(/C=C\[C@H]1CO1)=C/C=C/[C@@H]1CO1

0.441 eV higher:
24
positions
C -2.286 -0.361 1.366
C -2.788 0.635 0.487
C -2.053 1.717 0.019
C -0.705 2.122 0.488
C 0.216 2.670 -0.494
O -0.436 3.519 0.461
C -1.078 -1.079 1.246
C -0.125 -0.896 0.181
C 1.083 -1.528 0.181
C 1.986 -1.385 -0.961
C 2.991 -2.430 -1.199
O 3.402 -1.260 -0.555
H -2.902 -0.673 2.137
H -3.805 0.527 0.134
H -2.538 2.407 -0.630
H -0.321 1.588 1.320
H 1.323 2.538 -0.336
H -0.102 2.869 -1.505
H -0.912 -1.814 2.000
H -0.404 -0.301 -0.638
H 1.369 -2.153 1.007
H 1.690 -0.773 -1.764
H 3.021 -3.344 -0.599
H 3.355 -2.580 -2.233

Relaxed:
24
positions
C -2.263 -0.394 1.354
C -2.750 0.649 0.449
C -2.070 1.730 0.039
C -0.711 2.102 0.466
C 0.235 2.698 -0.485
O -0.444 3.513 0.466
C -1.101 -1.069 1.249
C -0.143 -0.929 0.169
C 1.051 -1.540 0.162
C 2.003 -1.413 -0.949
C 2.996 -2.456 -1.225
O 3.383 -1.246 -0.581
H -2.931 -0.667 2.164
H -3.779 0.551 0.123
H -2.549 2.438 -0.626
H -0.301 1.573 1.317
H 1.298 2.579 -0.317
H -0.077 2.843 -1.512
H -0.868 -1.806 2.008
H -0.422 -0.308 -0.673
H 1.366 -2.151 1.000
H 1.691 -0.782 -1.774
H 3.017 -3.337 -0.595
H 3.368 -2.580 -2.234

COC(=O)COC(=O)OCc1ccc(N)cc1

10.471 eV higher:
30
positions
C -2.104 0.203 1.247
O -1.905 0.728 -0.068
C -2.346 2.016 0.153
O -2.771 2.680 0.952
C -1.907 2.873 -1.080
O -1.049 2.152 -2.098
C 0.285 1.980 -1.490
O 0.689 2.450 -0.338
O 0.707 1.093 -2.316
C 2.141 0.529 -1.668
C 1.531 -0.450 -0.801
C 1.798 -0.267 0.639
C 1.396 -1.231 1.576
C 0.889 -2.458 1.218
N 0.675 -3.230 1.956
C 0.794 -2.759 -0.251
C 1.122 -1.724 -1.205
H -3.147 0.049 1.395
H -1.807 -0.843 0.969
H -1.589 0.593 1.923
H -2.803 3.242 -1.689
H -1.483 3.814 -0.817
H 2.691 1.240 -1.292
H 2.443 0.030 -2.543
H 2.089 0.507 0.898
H 1.631 -0.912 2.612
H -0.008 -4.158 1.888
H 0.466 -2.906 2.983
H 0.400 -3.736 -0.403
H 1.040 -1.922 -2.114

Relaxed:
30
positions
C -2.131 0.092 1.177
O -1.897 0.862 -0.008
C -2.240 2.145 0.086
O -2.796 2.646 1.027
C -1.874 2.937 -1.154
O -1.028 2.226 -2.045
C 0.178 1.963 -1.523
O 0.600 2.425 -0.496
O 0.807 1.122 -2.332
C 2.008 0.545 -1.759
C 1.665 -0.491 -0.736
C 1.813 -0.241 0.627
C 1.459 -1.194 1.570
C 0.932 -2.424 1.172
N 0.626 -3.405 2.113
C 0.778 -2.678 -0.194
C 1.144 -1.723 -1.130
H -3.195 0.045 1.391
H -1.728 -0.892 0.962
H -1.610 0.544 2.017
H -2.780 3.152 -1.714
H -1.415 3.866 -0.825
H 2.616 1.340 -1.333
H 2.513 0.112 -2.617
H 2.193 0.719 0.949
H 1.589 -0.986 2.625
H -0.056 -4.080 1.814
H 0.431 -3.058 3.036
H 0.382 -3.632 -0.519
H 1.014 -1.936 -2.184